Calculated reaction enthalpies from bond strengths (gas phase, 298.15 K, bond dissociation enthalpies in kJ/mol, ±2 kJ/mol)

CC(=O)OC=CC1CC1P(C)C + hydrogen fluoride, F -> CC(=O)F + CP(C)C1CC1C=CO
Broken: C-O in CC(=O)OC=CC1CC1P(C)C 300, F-H in hydrogen fluoride, F 570
Formed: C-F in CC(=O)F 509, O-H in CP(C)C1CC1C=CO 338
ΔH = 870 - 847 = 23 kJ/mol

CC(OB(OC#N)c1cn(C=O)cn1)C(C#N)[N+](=O)[O-] + chloromethane, CCl -> methane, C + CC(OB(OC#N)c1ncn(C=O)c1Cl)C(C#N)[N+](=O)[O-]
Broken: H-C in CC(OB(OC#N)c1cn(C=O)cn1)C(C#N)[N+](=O)[O-] 509, C-Cl in chloromethane, CCl 350
Formed: H-C in methane, C 438, C-Cl in CC(OB(OC#N)c1ncn(C=O)c1Cl)C(C#N)[N+](=O)[O-] 424
ΔH = 859 - 862 = -3 kJ/mol

CCCNS(=O)(=O)c1cccc(C=O)c1 + chlorine, ClCl -> O=CCl + CCCNS(=O)(=O)c1cccc(Cl)c1
Broken: C-C in CCCNS(=O)(=O)c1cccc(C=O)c1 412, Cl-Cl in chlorine, ClCl 242
Formed: C-Cl in O=CCl 347, C-Cl in CCCNS(=O)(=O)c1cccc(Cl)c1 404
ΔH = 654 - 751 = -97 kJ/mol

O=Cc1cnc(S)nc1 + hydrogen peroxide, OO -> Oc1cnc(S)nc1 + formic acid, O=CO
Broken: C-C in O=Cc1cnc(S)nc1 417, O-O in hydrogen peroxide, OO 210
Formed: C-O in Oc1cnc(S)nc1 465, C-O in formic acid, O=CO 457
ΔH = 627 - 922 = -295 kJ/mol

CN(CBr)C(=O)CC(C)(C)C + hydrogen, [H][H] -> methane, C + CC(C)(C)CC(=O)NCBr
Broken: C-N in CN(CBr)C(=O)CC(C)(C)C 387, H-H in hydrogen, [H][H] 435
Formed: C-H in methane, C 438, N-H in CC(C)(C)CC(=O)NCBr 462
ΔH = 822 - 900 = -78 kJ/mol